Conformers (computed, gas phase, atoms numbered as in the SMILES, hydrogens last, ±0.1 kcal/mol)

CSCOCOCc1ccco1:

| conformer | shape | energy above the lowest (kcal/mol) |
| --- | --- | --- |
| 1 | C1-S2-C3-O4 -66°; S2-C3-O4-C5 -72°; C3-O4-C5-O6 -64°; O4-C5-O6-C7 -67°; C5-O6-C7-C8 171° | 0.00 |
| 2 | C1-S2-C3-O4 -67°; S2-C3-O4-C5 177°; C3-O4-C5-O6 66°; O4-C5-O6-C7 62°; C5-O6-C7-C8 -97° | 1.26 |
| 3 | C1-S2-C3-O4 70°; S2-C3-O4-C5 -174°; C3-O4-C5-O6 70°; O4-C5-O6-C7 66°; C5-O6-C7-C8 66° | 1.44 |
| 4 | C1-S2-C3-O4 -64°; S2-C3-O4-C5 -66°; C3-O4-C5-O6 -62°; O4-C5-O6-C7 159°; C5-O6-C7-C8 65° | 2.13 |
| 5 | C1-S2-C3-O4 69°; S2-C3-O4-C5 -173°; C3-O4-C5-O6 68°; O4-C5-O6-C7 66°; C5-O6-C7-C8 -177° | 2.67 |

C[Si](C)(C)COCOCB(O)O:

| conformer | shape | energy above the lowest (kcal/mol) |
| --- | --- | --- |
| 1 | C1-Si2-C5-O6 179°; Si2-C5-O6-C7 171°; C5-O6-C7-O8 -68°; O6-C7-O8-C9 -64°; C7-O8-C9-B10 -179°; hydrogen bond O12-H···O8 2.15 Å | 0.00 |
| 2 | C1-Si2-C5-O6 -59°; Si2-C5-O6-C7 -175°; C5-O6-C7-O8 179°; O6-C7-O8-C9 -73°; C7-O8-C9-B10 93°; hydrogen bond O12-H···O6 1.85 Å | 1.30 |
| 3 | C1-Si2-C5-O6 178°; Si2-C5-O6-C7 -177°; C5-O6-C7-O8 176°; O6-C7-O8-C9 -67°; C7-O8-C9-B10 -176°; hydrogen bond O11-H···O8 2.16 Å | 4.93 |
| 4 | C1-Si2-C5-O6 62°; Si2-C5-O6-C7 -160°; C5-O6-C7-O8 66°; O6-C7-O8-C9 68°; C7-O8-C9-B10 -157° | 7.32 |

C[Si](C)(C)COCOCC(N)=O:

| conformer | shape | energy above the lowest (kcal/mol) |
| --- | --- | --- |
| 1 | C1-Si2-C5-O6 -64°; Si2-C5-O6-C7 172°; C5-O6-C7-O8 -68°; O6-C7-O8-C9 -68°; C7-O8-C9-C10 -90° | 0.00 |
| 2 | C1-Si2-C5-O6 69°; Si2-C5-O6-C7 -175°; C5-O6-C7-O8 81°; O6-C7-O8-C9 63°; C7-O8-C9-C10 -101° | 0.37 |
| 3 | C1-Si2-C5-O6 63°; Si2-C5-O6-C7 -171°; C5-O6-C7-O8 170°; O6-C7-O8-C9 -64°; C7-O8-C9-C10 91° | 0.93 |
| 4 | C1-Si2-C5-O6 -80°; Si2-C5-O6-C7 64°; C5-O6-C7-O8 -84°; O6-C7-O8-C9 -68°; C7-O8-C9-C10 -176° | 1.33 |
| 5 | C1-Si2-C5-O6 60°; Si2-C5-O6-C7 177°; C5-O6-C7-O8 -178°; O6-C7-O8-C9 67°; C7-O8-C9-C10 175° | 1.72 |

C[Si](C)(C)COCOCC1CCC1:

| conformer | shape | energy above the lowest (kcal/mol) |
| --- | --- | --- |
| 1 | C1-Si2-C5-O6 57°; Si2-C5-O6-C7 171°; C5-O6-C7-O8 -66°; O6-C7-O8-C9 -67°; C7-O8-C9-C10 170° | 0.00 |
| 2 | C1-Si2-C5-O6 -179°; Si2-C5-O6-C7 -172°; C5-O6-C7-O8 66°; O6-C7-O8-C9 67°; C7-O8-C9-C10 -180° | 0.40 |
| 3 | C1-Si2-C5-O6 -177°; Si2-C5-O6-C7 180°; C5-O6-C7-O8 66°; O6-C7-O8-C9 71°; C7-O8-C9-C10 -87° | 0.78 |
| 4 | C1-Si2-C5-O6 -59°; Si2-C5-O6-C7 -172°; C5-O6-C7-O8 67°; O6-C7-O8-C9 67°; C7-O8-C9-C10 -179° | 0.78 |
| 5 | C1-Si2-C5-O6 59°; Si2-C5-O6-C7 170°; C5-O6-C7-O8 -65°; O6-C7-O8-C9 -57°; C7-O8-C9-C10 -63° | 1.21 |

C[Si](C)(C)COCOC[C@H]1CO1:

| conformer | shape | energy above the lowest (kcal/mol) |
| --- | --- | --- |
| 1 | C1-Si2-C5-O6 -180°; Si2-C5-O6-C7 -171°; C5-O6-C7-O8 67°; O6-C7-O8-C9 67°; C7-O8-C9-C10 79° | 0.00 |
| 2 | C1-Si2-C5-O6 61°; Si2-C5-O6-C7 -173°; C5-O6-C7-O8 67°; O6-C7-O8-C9 64°; C7-O8-C9-C10 176° | 0.25 |
| 3 | C1-Si2-C5-O6 -179°; Si2-C5-O6-C7 173°; C5-O6-C7-O8 -66°; O6-C7-O8-C9 -57°; C7-O8-C9-C10 -64° | 0.30 |
| 4 | C1-Si2-C5-O6 -63°; Si2-C5-O6-C7 176°; C5-O6-C7-O8 -67°; O6-C7-O8-C9 -67°; C7-O8-C9-C10 174° | 0.42 |
| 5 | C1-Si2-C5-O6 59°; Si2-C5-O6-C7 174°; C5-O6-C7-O8 68°; O6-C7-O8-C9 78°; C7-O8-C9-C10 -76° | 0.46 |

C[Si](C)(C)COCOCCCl:

| conformer | shape | energy above the lowest (kcal/mol) |
| --- | --- | --- |
| 1 | C1-Si2-C5-O6 -61°; Si2-C5-O6-C7 172°; C5-O6-C7-O8 -67°; O6-C7-O8-C9 -64°; C7-O8-C9-C10 -178° | 0.00 |
| 2 | C1-Si2-C5-O6 -61°; Si2-C5-O6-C7 171°; C5-O6-C7-O8 -67°; O6-C7-O8-C9 -69°; C7-O8-C9-C10 -93° | 0.87 |
| 3 | C1-Si2-C5-O6 60°; Si2-C5-O6-C7 -172°; C5-O6-C7-O8 67°; O6-C7-O8-C9 54°; C7-O8-C9-C10 53° | 1.19 |
| 4 | C1-Si2-C5-O6 -59°; Si2-C5-O6-C7 -101°; C5-O6-C7-O8 -66°; O6-C7-O8-C9 -63°; C7-O8-C9-C10 172° | 2.14 |
| 5 | C1-Si2-C5-O6 178°; Si2-C5-O6-C7 -175°; C5-O6-C7-O8 68°; O6-C7-O8-C9 85°; C7-O8-C9-C10 -66° | 2.53 |